Computed deprotonation enthalpies (isolated molecules, 298.15 K, ±0.5 kcal/mol)

CN(C)CC=CC(=O)CCl

ion formed: atom; deprotonation enthalpy (kcal/mol)
CN(C)CC=CC(=O)[CH-]Cl: C; 354.3

CN(C)CC=CC(=O)CO

CN(C)CC=CC(=O)[CH-]O: C; 353.8
CN(C)CC=CC(=O)C[O-]: O; 367.1